Electron affinities of radicals, calculated (gas phase, 298.15 K, from a machine-learned potential, ±0.5 kcal/mol)

| radical | anion | electron affinity (kcal/mol) |
| --- | --- | --- |
| C=C[C](C=O)OC=CP(C)C | C=C[C-](C=O)OC=CP(C)C | 49.4 |